## Conformers, calculated (isolated molecules, atoms numbered as in the SMILES, hydrogens last, machine-learned potential, ±0.1 kcal/mol)

### OCc1nccc(Cl)n1

conformer  shape                                                              relative energy (kcal/mol)
1          H10-O1-C2-C3 -2°; O1-C2-C3-N4 1°; hydrogen bond O1-H···N4 2.03 Å   0.00
2          H10-O1-C2-C3 1°; O1-C2-C3-N4 179°; hydrogen bond O1-H···N9 2.03 Å  0.24
3          H10-O1-C2-C3 179°; O1-C2-C3-N4 89°                                 5.01

### OCc1nccc(O)n1

conformer  shape                                                                                  relative energy (kcal/mol)
1          H10-O1-C2-C3 0°; O1-C2-C3-N4 0°; C6-C7-O8-H15 180°; hydrogen bond O1-H···N4 2.01 Å     0.00
2          H10-O1-C2-C3 1°; O1-C2-C3-N4 180°; C6-C7-O8-H15 -180°; hydrogen bond O1-H···N9 2.03 Å  1.04
3          H10-O1-C2-C3 -2°; O1-C2-C3-N4 1°; C6-C7-O8-H15 1°; hydrogen bond O1-H···N4 2.02 Å      4.85
4          H10-O1-C2-C3 -2°; O1-C2-C3-N4 -179°; C6-C7-O8-H15 0°; hydrogen bond O1-H···N9 2.02 Å   5.02
5          H10-O1-C2-C3 -180°; O1-C2-C3-N4 102°; C6-C7-O8-H15 -179°                               5.41

### Oc1ccnc(-c2ccccc2)n1

conformer  shape                               relative energy (kcal/mol)
1          H14-O1-C2-C3 180°; N5-C6-C7-C8 -1°  0.00
2          H14-O1-C2-C3 0°; N5-C6-C7-C8 0°     4.56

### Oc1ccnc(C(F)(F)F)n1

conformer  shape                               relative energy (kcal/mol)
1          H12-O1-C2-C3 180°; N5-C6-C7-F8 41°  0.00
2          H12-O1-C2-C3 0°; N5-C6-C7-F8 96°    4.97

### Oc1ccnc(Cl)n1

conformer  shape             relative energy (kcal/mol)
1          H9-O1-C2-C3 180°  0.00
2          H9-O1-C2-C3 0°    4.92

### Oc1ccnc(F)n1

conformer  shape              relative energy (kcal/mol)
1          H9-O1-C2-C3 -180°  0.00
2          H9-O1-C2-C3 -1°    4.69